Proton affinities (calculated, isolated molecules, 298.15 K, ±1.9 kJ/mol)

CSC1COC1:

ion formed: atom, proton affinity (kJ/mol)
C[SH+]C1COC1: S, 825
CSC1C[OH+]C1: O, 813

SCSCS:

SC[SH+]CS: S, 808
SCSC[SH2+]: S, 802

C#Cc1nsnc1SC:

C#Cc1[nH+]snc1SC: N, 849
C#Cc1ns[nH+]c1SC: N, 848
C#Cc1nsnc1[SH+]C: S, 786

Nc1cc([N+](=O)[O-])no1:

Nc1cc([N+](=O)[O-])[nH+]o1: N, 838
[NH3+]c1cc([N+](=O)[O-])no1: N, 746

CC(=O)P(C)C:

CC(=O)[PH+](C)C: P, 916
CC(=[OH+])P(C)C: O, 866

COC1(S(C)(=O)=O)CS1:

COC1(S(C)(=O)=[OH+])CS1: O, 814
COC1(S(C)(=O)=O)C[SH+]1: S, 811
C[OH+]C1(S(C)(=O)=O)CS1: O, 773